**Conformers of CN(C)[C@H]1C[C@@H](F)CC[C@H]1NN (calculated, isolated molecules, atoms numbered as in the SMILES, hydrogens last, ±0.1 kcal/mol)**

| conformer | shape | ΔE (kcal/mol) |
| --- | --- | --- |
| 1 | C1-N2-C4-C5 51°; C9-C10-N11-N12 -74°; C10-N11-N12-H29 -88°; N2 on C4 equatorial; F7 on C6 equatorial; N11 on C10 axial; hydrogen bond N11-H···N2 2.28 Å | 0.00 |
| 2 | C1-N2-C4-C5 47°; C9-C10-N11-N12 -153°; C10-N11-N12-H29 -83°; N2 on C4 equatorial; F7 on C6 equatorial; N11 on C10 axial | 1.82 |
| 3 | C1-N2-C4-C5 45°; C9-C10-N11-N12 -157°; C10-N11-N12-H29 -174°; N2 on C4 equatorial; F7 on C6 equatorial; N11 on C10 axial; hydrogen bond N12-H···N2 2.13 Å | 3.33 |
| 4 | C1-N2-C4-C5 -171°; C9-C10-N11-N12 -52°; C10-N11-N12-H29 -152°; N2 on C4 equatorial; F7 on C6 equatorial; N11 on C10 axial | 3.66 |
| 5 | C1-N2-C4-C5 -33°; C9-C10-N11-N12 -157°; C10-N11-N12-H29 92°; N2 on C4 equatorial; F7 on C6 equatorial; N11 on C10 axial | 3.81 |